Bond dissociation enthalpies of NC=CC[SiH3], computed (gas phase, 298.15 K, ±1.7 kJ/mol)

bond: radicals formed, bond dissociation enthalpy (kJ/mol)
C-Si: [CH2]C=CN + [SiH3], 290
C-H: NC=C[CH][SiH3] + [H], 344
N-H: [NH]C=CC[SiH3] + [H], 354
Si-H: NC=CC[SiH2] + [H], 382
C-C: [CH]=CN + [CH2][SiH3], 418
C-N: [NH2] + [CH]=CC[SiH3], 427
C-H: N[C]=CC[SiH3] + [H], 447
C-H: NC=[C]C[SiH3] + [H], 457